# Conformers (calculated, gas phase, atoms numbered as in the SMILES, hydrogens last, machine-learned potential, ±0.1 kcal/mol)

## O[C@H](/C=C/c1ccccc1)[C@H]1CO1

conformer	shape	relative energy (kcal/mol)
1	H14-O1-C2-C3 76°; O1-C2-C3-C4 3°; C3-C4-C5-C6 14°; O1-C2-C11-C12 -30°; hydrogen bond O1-H···O13 2.22 Å	0.00
2	H14-O1-C2-C3 80°; O1-C2-C3-C4 2°; C3-C4-C5-C6 -172°; O1-C2-C11-C12 -33°; hydrogen bond O1-H···O13 2.18 Å	0.02
3	H14-O1-C2-C3 177°; O1-C2-C3-C4 -4°; C3-C4-C5-C6 170°; O1-C2-C11-C12 -138°	0.19
4	H14-O1-C2-C3 176°; O1-C2-C3-C4 -3°; C3-C4-C5-C6 13°; O1-C2-C11-C12 -137°	0.20
5	H14-O1-C2-C3 172°; O1-C2-C3-C4 129°; C3-C4-C5-C6 11°; O1-C2-C11-C12 -134°	0.58

## O[C@H](/C=C/c1ccccc1)[C@@H]1CO1

conformer	shape	relative energy (kcal/mol)
1	H14-O1-C2-C3 163°; O1-C2-C3-C4 130°; C3-C4-C5-C6 -10°; O1-C2-C11-C12 33°; hydrogen bond O1-H···O13 2.18 Å	0.00
2	H14-O1-C2-C3 165°; O1-C2-C3-C4 -2°; C3-C4-C5-C6 8°; O1-C2-C11-C12 33°; hydrogen bond O1-H···O13 2.18 Å	0.10
3	H14-O1-C2-C3 165°; O1-C2-C3-C4 -3°; C3-C4-C5-C6 -10°; O1-C2-C11-C12 33°; hydrogen bond O1-H···O13 2.19 Å	0.12
4	H14-O1-C2-C3 172°; O1-C2-C3-C4 -125°; C3-C4-C5-C6 -167°; O1-C2-C11-C12 32°; hydrogen bond O1-H···O13 2.22 Å	1.35
5	H14-O1-C2-C3 68°; O1-C2-C3-C4 115°; C3-C4-C5-C6 -175°; O1-C2-C11-C12 142°	1.80

## O[C@H](/C=C\c1ccccc1)[C@@H]1CO1

conformer	shape	relative energy (kcal/mol)
1	H14-O1-C2-C3 162°; O1-C2-C3-C4 98°; C3-C4-C5-C6 -38°; O1-C2-C11-C12 34°; hydrogen bond O1-H···O13 2.16 Å	0.00
2	H14-O1-C2-C3 58°; O1-C2-C3-C4 93°; C3-C4-C5-C6 144°; O1-C2-C11-C12 149°	1.20
3	H14-O1-C2-C3 -51°; O1-C2-C3-C4 128°; C3-C4-C5-C6 -138°; O1-C2-C11-C12 -94°	1.25
4	H14-O1-C2-C3 166°; O1-C2-C3-C4 172°; C3-C4-C5-C6 132°; O1-C2-C11-C12 31°; hydrogen bond O1-H···O13 2.22 Å	1.42

## O[C@H](/C=C/c1ccccc1)c1ccco1

conformer	shape	relative energy (kcal/mol)
1	H16-O1-C2-C3 172°; O1-C2-C3-C4 -6°; C3-C4-C5-C6 9°; O1-C2-C11-C12 110°	0.00
2	H16-O1-C2-C3 67°; O1-C2-C3-C4 -133°; C3-C4-C5-C6 10°; O1-C2-C11-C12 -123°	0.20
3	H16-O1-C2-C3 166°; O1-C2-C3-C4 127°; C3-C4-C5-C6 12°; O1-C2-C11-C12 128°	0.29
4	H16-O1-C2-C3 -47°; O1-C2-C3-C4 119°; C3-C4-C5-C6 -15°; O1-C2-C11-C12 13°	0.37
5	H16-O1-C2-C3 -49°; O1-C2-C3-C4 123°; C3-C4-C5-C6 -169°; O1-C2-C11-C12 12°	0.44

## O[C@H](/C=C\c1ccccc1)c1ccco1

conformer	shape	relative energy (kcal/mol)
1	H16-O1-C2-C3 171°; O1-C2-C3-C4 139°; C3-C4-C5-C6 -144°; O1-C2-C11-C12 124°	0.00
2	H16-O1-C2-C3 -53°; O1-C2-C3-C4 127°; C3-C4-C5-C6 -139°; O1-C2-C11-C12 11°	0.59
3	H16-O1-C2-C3 165°; O1-C2-C3-C4 98°; C3-C4-C5-C6 -39°; O1-C2-C11-C12 131°	0.76
4	H16-O1-C2-C3 177°; O1-C2-C3-C4 128°; C3-C4-C5-C6 43°; O1-C2-C11-C12 19°	1.03
5	H16-O1-C2-C3 49°; O1-C2-C3-C4 90°; C3-C4-C5-C6 146°; O1-C2-C11-C12 -6°	1.21

## O[C@H](/C=C/c1ccccc1)c1cccs1

conformer	shape	relative energy (kcal/mol)
1	H16-O1-C2-C3 166°; O1-C2-C3-C4 -5°; C3-C4-C5-C6 -166°; O1-C2-C11-C12 -107°	0.00
2	H16-O1-C2-C3 167°; O1-C2-C3-C4 -4°; C3-C4-C5-C6 -6°; O1-C2-C11-C12 -106°	0.04
3	H16-O1-C2-C3 80°; O1-C2-C3-C4 -1°; C3-C4-C5-C6 17°; O1-C2-C11-C12 102°	0.35
4	H16-O1-C2-C3 -52°; O1-C2-C3-C4 120°; C3-C4-C5-C6 -14°; O1-C2-C11-C12 -5°	0.44
5	H16-O1-C2-C3 -179°; O1-C2-C3-C4 -130°; C3-C4-C5-C6 13°; O1-C2-C11-C12 36°	1.05